## Heats of reaction (calculated, isolated molecules, 298.15 K, machine-learned potential, ±0.6 kcal/mol)

| reaction | reaction enthalpy (kcal/mol) | ΔG (kcal/mol) |
| --- | --- | --- |
| CC1CCCC1NO + chlorine (ClCl) = CC1CCCC1(Cl)NO + hydrogen chloride (Cl) | -35.3 | -34.2 |
| CC1CCCC1NO + chlorine (ClCl) = CC1C(Cl)CCC1NO + hydrogen chloride (Cl) | -32.1 | -31.2 |
| C#Cc1ncn[nH]1 + hydrogen ([H][H]) = C=Cc1ncn[nH]1 | -44.9 | -36.1 |
| C#Cc1ncn[nH]1 + methane (C) = acetylene (C#C) + Cc1ncn[nH]1 | 3.0 | 2.3 |
| C#Cc1ncn[nH]1 + nitric acid (O[N+](=O)[O-]) = C#Cc1nc([N+](=O)[O-])n[nH]1 + water (O) | -20.8 | -19.6 |
| C#Cc1ncn[nH]1 + chlorine (ClCl) = C#Cc1nc(Cl)n[nH]1 + hydrogen chloride (Cl) | -26.2 | -25.7 |
| NC(=O)CC=C=CC=O + water (O) = NC(=O)CC(O)C=CC=O | -24.3 | -12.0 |
| NC(=O)CC=C=CC=O + water (O) = ammonia (N) + O=CC=C=CCC(=O)O | 1.1 | 1.6 |
| NC(=O)CC=C=CC=O + 1,3-butadiene (C=CC=C) = NC(=O)CC1CC=CCC1=CC=O | -52.3 | -35.6 |
| NC(=O)CC=C=CC=O + hydrogen bromide (Br) = NC(=O)CCC(Br)=CC=O | -27.4 | -15.5 |
| NC(=O)CC=C=CC=O + hydrogen chloride (Cl) = NC(=O)CC=C(Cl)CC=O | -25.6 | -13.6 |
| NC(=O)CC=C=CC=O + hydrogen ([H][H]) = NC(=O)CC=C=CCO | -15.9 | -6.0 |
| NC(=O)CC=C=CC=O + methane (C) = CCC=C=CC=O + formamide (NC=O) | 7.0 | 5.1 |
| NC(=O)CC=C=CC=O + hydrogen peroxide (OO) = NC(=O)CC=C=CC(=O)O + water (O) | -87.3 | -84.7 |